Calculated reaction enthalpies from bond strengths (isolated molecules, 298.15 K, bond dissociation enthalpies in kJ/mol, machine-learned potential, ±3 kJ/mol):

O=C(OCCc1ccccc1)c1cccc(Br)c1 + ammonia (N) -> NBr + O=C(OCCc1ccccc1)c1ccccc1
Broken: Br-C in O=C(OCCc1ccccc1)c1cccc(Br)c1 343.0, N-H in ammonia (N) 448.6
Formed: Br-N in NBr 217.8, C-H in O=C(OCCc1ccccc1)c1ccccc1 472.4
ΔH = 791.6 - 690.2 = 101.4 kJ/mol